Geometry (computed, isolated molecules, Å, at the energy minimum)

35
C12H21NS
C -0.6158 0.6512 -1.8292
C 1.1131 0.3698 -0.0094
H -0.1575 -2.0721 1.7766
S -2.6814 0.9456 4.4634
H 1.8880 -1.0368 -4.3528
H -1.9722 -1.9451 3.3375
H 1.8765 0.6951 -4.0652
H -2.1036 0.2573 2.3144
H -0.2912 1.8869 2.6470
C -0.0865 -0.1774 -4.1472
H -1.0804 -0.2954 -1.5421
H -1.8789 0.7914 5.5244
C 1.3935 -0.2463 -3.7863
H 1.3228 1.5613 -1.7245
C -0.8016 0.8890 -3.3240
H -0.4007 1.8731 -3.5866
C -1.5597 0.2013 3.2586
H 0.8625 -2.0082 3.2059
C 0.0811 -1.4824 2.6597
H -0.5480 -1.1499 -3.9499
H -0.2067 0.0206 -5.2133
H 0.2694 0.9872 4.0661
H 1.1681 -1.4552 -2.0185
H 2.1660 0.3959 0.3071
C -1.1623 -1.2479 3.5391
C 0.5708 -0.0820 2.2116
H -0.9052 -1.3414 4.5961
C 1.5819 -0.4790 -2.2912
C 0.8625 0.5973 -1.4686
H 1.6539 0.0305 2.3395
H 2.6443 -0.4995 -2.0374
H -1.8643 0.9063 -3.5701
H -1.1121 1.4260 -1.2448
C -0.2139 0.8961 3.0896
N 0.1874 0.1366 0.8245

Structure: S[C@@H]1CC[C@@H](/N=C/C2CCCCC2)C1

33
C13H16O3S
H -2.9533 0.1337 -0.8732
O -1.2707 -2.1156 -1.2699
H -1.4350 3.2494 1.3260
C 1.9255 0.6388 1.6897
C 2.1603 -1.7373 1.3622
H 0.3372 2.4590 2.7251
C -1.2637 -0.0790 -2.9048
H 1.5810 -0.7504 -2.7871
C -0.9696 2.3062 1.0271
H 2.7792 -2.5982 1.1509
H -2.8260 1.1714 1.2209
H 0.3452 -2.8744 1.5348
H 1.0574 -0.5825 -1.0746
H -1.0522 -0.9220 2.0549
C 1.0824 -1.2287 -1.9485
C -1.1653 0.9565 -1.7968
C 0.7973 -1.8942 1.5876
H -1.0489 1.4180 2.9971
H -0.2358 2.5266 0.2583
C -0.2877 1.6941 2.2635
S -0.5604 -1.6500 -2.4261
H 2.3700 1.6253 1.7326
O -0.2984 1.8073 -1.8647
C 0.0063 -0.7868 1.8757
C 2.7226 -0.4655 1.4067
H 1.5642 -2.1720 -1.7020
C -2.1379 0.8220 -0.6958
C -2.0427 1.4098 0.5061
H 3.7810 -0.3335 1.2299
H -2.2953 -0.3242 -3.1582
H -0.7248 0.2659 -3.7832
O -0.5019 -2.4619 -3.6047
C 0.5600 0.4923 1.9404

Structure: CS(=O)(=O)CC(=O)/C=C\CCc1ccccc1

18
C7H8O3
H -1.3955 2.6859 2.6582
C 0.6095 -1.2651 -1.2883
C 0.7003 -0.5533 0.0335
C -0.4271 1.2095 1.4815
C -1.5143 2.2357 1.6786
H -2.4977 1.7714 1.6049
O -0.2727 -0.9920 -2.0762
H 0.6787 -1.2896 0.8409
H 1.4618 -2.7629 -2.5446
O 0.4135 0.9898 2.3362
H 1.6820 -0.0787 0.1143
H -1.4561 3.0069 0.9107
O -2.2074 1.0880 -1.3362
C 1.6515 -2.3074 -1.5784
C -0.3850 0.4571 0.2215
H 1.6438 -3.0680 -0.7981
H 2.6404 -1.8492 -1.5718
C -1.3255 0.7220 -0.6868

Structure: CC(=O)CC(=C=O)C(C)=O

36
C11H20O4S
H -3.9930 2.3130 -0.6285
H -0.7769 -1.9947 1.6198
H 4.3314 -0.6814 1.2860
H 1.0489 0.4521 -2.1969
C -0.7454 0.4158 0.2204
C 4.3449 -1.1995 0.3309
H 0.0625 2.3935 -0.0787
H -2.6269 0.4791 -0.8008
S 3.6042 -0.1709 -0.9017
H -2.5489 -0.5379 2.0707
C -2.2583 0.5306 0.2336
C -0.3306 -0.9859 -0.2247
H 1.8448 1.8773 -1.5515
C 1.9536 0.1237 -0.2910
H -3.9588 -0.5890 0.9934
O 3.5100 -0.9353 -2.1139
C 1.1837 -1.1847 -0.0670
H 5.3697 -1.3535 0.0013
C -2.8720 -0.6180 1.0248
C -1.0881 -2.0403 0.5661
H 3.8187 -2.1482 0.3806
C 1.2239 1.0239 -1.2847
O 4.3039 1.0821 -0.9009
C -3.8861 2.2288 0.4566
O -2.5912 1.7826 0.8011
H 1.3955 -1.5649 0.9359
H -0.4117 0.5509 1.2573
C -0.0991 1.4912 -0.6667
H -4.0127 3.2096 0.9053
O -2.4881 -1.8654 0.4795
H -0.6018 -1.1037 -1.2781
H -4.6662 1.5650 0.8361
H -0.8771 -3.0403 0.1895
H -0.7904 1.7620 -1.4674
H 1.5267 -1.9334 -0.7833
H 2.1010 0.6655 0.6466

Structure: CO[C@@H]1COC[C@@H]2C[C@@H](S(C)(=O)=O)CC[C@H]21